Calculated conformers of N[C@H](C(=O)NCCO)c1ccc(F)cc1 (gas phase, atoms numbered as in the SMILES, hydrogens last, ±0.1 kcal/mol)

conformer: shape | energy above the lowest (kcal/mol)
- 1: H16-N1-C2-C3 -74°; N1-C2-C3-O4 158°; C2-C3-N5-C6 -170°; C3-N5-C6-C7 -73°; N5-C6-C7-O8 80°; hydrogen bond O8-H···O4 1.86 Å | 0.00
- 2: H16-N1-C2-C3 -71°; N1-C2-C3-O4 157°; C2-C3-N5-C6 -166°; C3-N5-C6-C7 71°; N5-C6-C7-O8 58° | 0.82
- 3: H16-N1-C2-C3 88°; N1-C2-C3-O4 -170°; C2-C3-N5-C6 -179°; C3-N5-C6-C7 -67°; N5-C6-C7-O8 83°; hydrogen bond N5-H···N1 2.11 Å; hydrogen bond O8-H···O4 1.86 Å | 1.52
- 4: H16-N1-C2-C3 168°; N1-C2-C3-O4 159°; C2-C3-N5-C6 -172°; C3-N5-C6-C7 -86°; N5-C6-C7-O8 -61° | 1.87
- 5: H16-N1-C2-C3 -157°; N1-C2-C3-O4 33°; C2-C3-N5-C6 -180°; C3-N5-C6-C7 -80°; N5-C6-C7-O8 -60° | 1.90